## Enthalpies of homolysis, calculated (gas phase, 298.15 K, from a machine-learned potential, ±0.5 kcal/mol)

### CC(=O)CCC(CC=O)c1ccc(F)cc1

bond: radicals formed; enthalpy of homolysis (kcal/mol)
- C-C: CC(=O)CC[CH]c1ccc(F)cc1 + [CH2]C=O; 71.0
- C-C: [CH2]CC(C)=O + O=CC[CH]c1ccc(F)cc1; 78.6
- C-C: [CH2]C(CCC(C)=O)c1ccc(F)cc1 + formyl radical, [CH]=O; 83.6
- C-C: acetyl radical, C[C]=O + [CH2]CC(CC=O)c1ccc(F)cc1; 84.8
- C-C: methyl radical, [CH3] + O=[C]CCC(CC=O)c1ccc(F)cc1; 85.3
- C-C: [CH2]C(C)=O + [CH2]C(CC=O)c1ccc(F)cc1; 85.3
- C-H: CC(=O)CC[C](CC=O)c1ccc(F)cc1 + hydrogen atom, [H]; 88.3
- C-H: CC(=O)CCC(C[C]=O)c1ccc(F)cc1 + hydrogen atom, [H]; 89.2
- C-H: CC(=O)[CH]CC(CC=O)c1ccc(F)cc1 + hydrogen atom, [H]; 91.2
- C-H: CC(=O)CCC([CH]C=O)c1ccc(F)cc1 + hydrogen atom, [H]; 91.5
- C-H: [CH2]C(=O)CCC(CC=O)c1ccc(F)cc1 + hydrogen atom, [H]; 96.5
- C-H: CC(=O)C[CH]C(CC=O)c1ccc(F)cc1 + hydrogen atom, [H]; 99.2
- C-C: CC(=O)CC[CH]CC=O + Fc1cc[c]cc1; 103.7
- C-H: CC(=O)CCC(CC=O)c1[c]cc(F)cc1 + hydrogen atom, [H]; 113.6
- C-H: CC(=O)CCC(CC=O)c1c[c]c(F)cc1 + hydrogen atom, [H]; 115.0
- C-F: CC(=O)CCC(CC=O)c1cc[c]cc1 + fluorine atom, [F]; 126.5

### CC(C)C(O)C(=O)CP(C)C

- C-P: [CH2]C(=O)C(O)C(C)C + C[P]C; 68.6
- C-C: isopropyl radical, C[CH]C + CP(C)CC(=O)[CH]O; 70.6
- C-P: C[P]CC(=O)C(O)C(C)C + methyl radical, [CH3]; 74.2
- C-H: CC(C)[C](O)C(=O)CP(C)C + hydrogen atom, [H]; 78.7
- C-C: CC(C)[CH]O + CP(C)C[C]=O; 82.3
- C-C: CC(C)C(O)[C]=O + [CH2]P(C)C; 82.7
- C-C: methyl radical, [CH3] + C[CH]C(O)C(=O)CP(C)C; 88.7
- C-H: CC(C)C(O)C(=O)[CH]P(C)C + hydrogen atom, [H]; 89.6
- C-O: CC(C)[CH]C(=O)CP(C)C + hydroxyl radical, [OH]; 89.6
- C-H: C[C](C)C(O)C(=O)CP(C)C + hydrogen atom, [H]; 96.9
- C-H: [CH2]P(C)CC(=O)C(O)C(C)C + hydrogen atom, [H]; 98.3
- C-H: [CH2]C(C)C(O)C(=O)CP(C)C + hydrogen atom, [H]; 102.4
- O-H: CC(C)C([O])C(=O)CP(C)C + hydrogen atom, [H]; 107.8

### O=CCC=CC(=O)CF

- C-C: formyl radical, [CH]=O + [CH2]C=CC(=O)CF; 64.3
- C-H: O=C[CH]C=CC(=O)CF + hydrogen atom, [H]; 80.0
- C-C: O=[C]C=CCC=O + [CH2]F; 82.7
- C-H: O=[C]CC=CC(=O)CF + hydrogen atom, [H]; 89.5
- C-H: O=CCC=CC(=O)[CH]F + hydrogen atom, [H]; 90.5
- C-C: [CH2]C=O + [CH]=CC(=O)CF; 94.8
- C-C: [CH]=CCC=O + O=[C]CF; 97.4
- C-F: [CH2]C(=O)C=CCC=O + fluorine atom, [F]; 104.0
- C-H: O=CC[C]=CC(=O)CF + hydrogen atom, [H]; 108.3
- C-H: O=CCC=[C]C(=O)CF + hydrogen atom, [H]; 111.5

### N#CCNS(=O)(=O)CF

- C-S: N#CCN[S](=O)=O + [CH2]F; 71.4
- N-S: N#CC[NH] + O=[S](=O)CF; 75.3
- C-N: [CH2]C#N + [NH]S(=O)(=O)CF; 80.3
- C-H: N#C[CH]NS(=O)(=O)CF + hydrogen atom, [H]; 88.1
- C-H: N#CCNS(=O)(=O)[CH]F + hydrogen atom, [H]; 100.6
- N-H: N#CC[N]S(=O)(=O)CF + hydrogen atom, [H]; 104.5
- C-F: [CH2]S(=O)(=O)NCC#N + fluorine atom, [F]; 108.4
- C-C: [C]#N + [CH2]NS(=O)(=O)CF; 111.2